Isomers, calculated (isolated molecules, 298.15 K)

**C6H10FNO (±0.8 kJ/mol)**

| isomer | ΔH relative to the lowest isomer listed (kJ/mol) |
| --- | --- |
| C/N=C(\CCF)[C@H]1CO1 | 0.0 |
| C/N=C(/CCF)[C@H]1CO1 | 3.3 |

**C13H25N (±1 kJ/mol)**

| isomer | ΔH relative to the lowest isomer listed (kJ/mol) |
| --- | --- |
| C=C[C@@H](C[C@@H](C=C)C(C)(C)C)N(C)C | 0.7 |
| C=C[C@H](C[C@@H](C=C)C(C)(C)C)N(C)C | 0.0 |

**C7H8N3P (±2 kJ/mol)**

| isomer | ΔH relative to the lowest isomer listed (kJ/mol) |
| --- | --- |
| CP(C)c1nccc(C#N)n1 | 0.0 |
| CP(C)c1cnc(C#N)cn1 | 18.6 |

**C12H16N4 (±1.1 kJ/mol)**

| isomer | ΔH relative to the lowest isomer listed (kJ/mol) |
| --- | --- |
| Cc1cn(/C=C(/c2ccn[nH]2)C(C)C)cn1 | 9.1 |
| Cc1cn(/C=C(\c2ccn[nH]2)C(C)C)cn1 | 0.0 |

**C4H8FNO (±0.7 kJ/mol)**

| isomer | ΔH relative to the lowest isomer listed (kJ/mol) |
| --- | --- |
| COC/C=N\CF | 11.7 |
| COC/C=N/CF | 0.0 |

**C13H16Cl2FN (±1.1 kJ/mol)**

| isomer | ΔH relative to the lowest isomer listed (kJ/mol) |
| --- | --- |
| CCc1c(N)ccc2c1[C@H](Cl)[C@@H](Cl)CC[C@H]2F | 5.0 |
| CCc1c(N)ccc2c1[C@H](Cl)[C@@H](Cl)CC[C@@H]2F | 0.1 |
| CCc1c(N)ccc2c1[C@H](Cl)[C@H](Cl)CC[C@H]2F | 0.0 |
| CCc1c(N)ccc2c1[C@H](Cl)[C@H](Cl)CC[C@@H]2F | 4.4 |